**Geometry, computed (isolated molecules, Å, at the energy minimum)**

**COC[C@@H]1C[N@]1SC, C5H11NOS**

19
COC[C@@H]1C[N@]1SC
H -1.2299 -0.7637 0.2671
C 1.0515 -2.1931 0.3930
H -2.6202 0.6376 -1.9118
C -2.0118 1.1978 -1.1947
S 0.7935 -0.0192 1.9305
C 0.6924 -1.1432 -0.5862
C -0.7193 -0.6735 -0.6967
C 1.3181 1.6362 1.4982
H 2.4026 1.6746 1.4346
H 0.2596 -2.5376 1.0489
H 0.8665 1.9328 0.5546
H -2.5042 1.1685 -0.2181
H -1.2530 -1.2915 -1.4300
H -1.9299 2.2290 -1.5253
H 0.9736 2.2920 2.2960
H 1.2639 -1.0782 -1.5030
O -0.7056 0.6747 -1.1170
N 1.5345 -0.8228 0.5918
H 1.8176 -2.9204 0.1684

Rotational constants (GHz): 2.239, 1.348, 0.963

**COC[C@@H]1C[N@@]1[SiH3], C4H11NOSi**

18
COC[C@@H]1C[N@@]1[SiH3]
C 1.0851 -0.6242 1.1425
H -2.4690 0.6788 -1.0599
O 0.0670 -0.9378 2.0650
H -1.1744 1.8386 -2.7434
H 1.5173 0.3596 1.3623
H -1.5374 -0.1932 3.0307
C 0.6257 -0.6370 -0.2872
H 1.8523 -1.3862 1.2810
H 1.4432 -0.3419 -2.3129
H 2.2715 0.6556 -1.0208
H 0.1314 -1.5534 -0.5997
Si -1.2519 0.6408 -1.8902
H -1.2939 -0.5666 -2.7529
C -0.8901 0.0923 2.2065
H -0.4058 1.0453 2.4366
H -1.4914 0.2204 1.3048
C 1.3990 0.0888 -1.3188
N 0.1216 0.6202 -0.8438

Rotational constants (GHz): 3.529, 1.376, 1.075

**COC[C@@H]1CN1c1ccc(Cl)cc1, C10H12ClNO**

25
COC[C@@H]1CN1c1ccc(Cl)cc1
H -1.5469 0.3840 -0.5357
H -0.7072 -3.9579 -1.6419
H 2.4273 3.5516 1.7858
H 1.9537 2.4841 -0.4052
C -1.5980 -3.5523 -1.1535
H -2.4316 -3.5831 -1.8616
C 0.3252 0.3137 1.6247
N 0.5942 0.2177 -0.7784
C 1.5693 2.0479 0.5067
C -1.0787 -1.3651 -1.7627
H -1.8413 -4.1615 -0.2884
C 0.5931 0.9069 2.8500
C -0.7811 -0.0209 -1.1888
C 0.8118 0.8807 0.4463
C 1.8409 2.6463 1.7319
H 0.4875 0.7255 -2.8671
H -0.2558 -0.5975 1.5689
H -0.1680 2.0179 -1.7436
H 0.2198 0.4734 3.7658
C 0.0605 0.9718 -1.9050
Cl 1.6858 2.8137 4.4246
H -0.2069 -1.7189 -2.3253
O -1.3690 -2.2394 -0.6952
C 1.3504 2.0709 2.8947
H -1.9349 -1.3095 -2.4473

Rotational constants (GHz): 1.726, 0.289, 0.253

**COC[C@@H]1CN1c1ccccc1, C10H13NO**

25
COC[C@@H]1CN1c1ccccc1
H 0.5344 -0.8996 -2.0431
C -0.1282 -1.1054 -2.8845
H 0.8497 2.3755 1.5079
C 1.9644 0.8945 2.6000
N -0.3350 0.8566 -0.2958
C 0.4916 0.4015 0.7548
C 0.7905 -0.9539 0.8885
C 2.2702 -0.4572 2.7301
O -1.4783 -1.2414 -2.4818
C -2.0146 -0.0527 -1.9435
H -1.8517 -0.6140 0.1742
H -3.0985 -0.1580 -1.9960
H 0.1555 -2.0453 -3.3493
H -0.0229 -0.2960 -3.6125
H 2.9584 -0.7896 3.4937
C 1.6787 -1.3764 1.8720
H 0.3273 -1.6713 0.2242
H -1.7950 1.6621 1.1027
H 2.4164 1.6174 3.2646
H -1.8084 2.4058 -0.5744
H -1.7167 0.8117 -2.5482
C -1.6070 0.1835 -0.5195
C 1.0817 1.3249 1.6185
C -1.5674 1.5566 0.0496
H 1.9046 -2.4293 1.9677

Rotational constants (GHz): 1.912, 0.565, 0.474

**COC[N@@]1C[C@H]1C(=O)OC, C6H11NO3**

21
COC[N@@]1C[C@H]1C(=O)OC
C 1.0880 0.6211 1.1402
H 2.5053 -2.2742 0.7316
O 1.7226 -0.4317 0.4811
H -1.2164 -1.2461 -3.6267
C -0.9019 0.4631 -0.9304
H -1.3388 0.5325 -3.5052
O -0.3629 1.4730 -1.3125
H -2.0065 1.2837 2.2529
H 0.2111 -0.2655 -3.1868
H -1.9622 -0.6690 0.5942
C 1.9372 -1.5565 1.3151
H 2.5125 -1.2739 2.2013
H 0.9949 -2.0016 1.6330
N -0.2628 0.2397 1.5401
C -1.2802 0.1596 0.4783
C -0.8683 -0.3620 -3.1061
O -1.2403 -0.5514 -1.7361
C -1.2758 1.2755 1.4580
H 1.6136 0.8813 2.0650
H 1.1047 1.4640 0.4498
H -0.9737 2.2384 1.0633

Rotational constants (GHz): 1.880, 1.012, 0.801

**COC[N@@]1C[C@H]1C(N)=O, C5H10N2O2**

19
COC[N@@]1C[C@H]1C(N)=O
C 0.4367 0.2920 0.9819
H 2.6421 -0.7797 -1.2626
O -0.7159 1.0899 1.0409
H -1.3844 2.9924 0.9045
C -0.6839 -1.7557 -0.8277
C -0.4397 2.4652 0.8172
H 0.2551 2.8391 1.5729
O -0.5451 -2.9612 -0.9091
H 0.1424 -0.6910 1.3638
H 1.2230 0.7041 1.6214
N 0.9568 0.2442 -0.3693
H 0.3277 -0.4955 -2.2780
C 0.4166 -0.8059 -1.2447
H 1.8635 -1.6819 0.1292
H -0.0128 2.6232 -0.1718
H -1.8283 -0.2061 -0.1303
C 1.7624 -0.9461 -0.6601
H -2.5691 -1.7680 -0.1173
N -1.8472 -1.1589 -0.4611

Rotational constants (GHz): 2.783, 1.208, 0.946